Calculated positions (Å), relaxed molecules. Atoms in the order of the SMILES, hydrogens last

| atom | x (Å) | y (Å) | z (Å) |
| --- | --- | --- | --- |
| C1 | -0.12 | 1.98 | -3.25 |
| C2 | -0.85 | 2.41 | -2.22 |
| C3 | -1.40 | 1.51 | -1.15 |
| C4 | -2.89 | 1.28 | -1.33 |
| C5 | -3.71 | 2.53 | -1.14 |
| O6 | -3.30 | 3.58 | -0.70 |
| O7 | -4.99 | 2.35 | -1.51 |
| O8 | -0.82 | 0.23 | -1.15 |
| C9 | 0.47 | 0.20 | -0.55 |
| C10 | 1.04 | -1.16 | -0.74 |
| C11 | 1.56 | -1.95 | 0.20 |
| C12 | 1.70 | -1.66 | 1.66 |
| C13 | 1.31 | -2.78 | 2.66 |
| C14 | 2.51 | -2.36 | 3.54 |
| C15 | 3.12 | -1.69 | 2.28 |
| H16 | 0.14 | 0.94 | -3.35 |
| H17 | 0.23 | 2.67 | -4.01 |
| H18 | -1.11 | 3.46 | -2.13 |
| H19 | -1.24 | 1.99 | -0.17 |
| H20 | -3.10 | 0.87 | -2.31 |
| H21 | -3.24 | 0.55 | -0.59 |
| H22 | -5.44 | 3.18 | -1.34 |
| H23 | 1.11 | 0.95 | -1.03 |
| H24 | 0.38 | 0.47 | 0.51 |
| H25 | 1.02 | -1.52 | -1.76 |
| H26 | 1.96 | -2.91 | -0.11 |
| H27 | 1.20 | -0.74 | 1.94 |
| H28 | 0.31 | -2.75 | 3.09 |
| H29 | 1.48 | -3.76 | 2.21 |
| H30 | 2.21 | -1.61 | 4.27 |
| H31 | 3.08 | -3.14 | 4.03 |
| H32 | 3.64 | -0.75 | 2.39 |
| H33 | 3.75 | -2.39 | 1.74 |

Bonds of each atom but hydrogen, with their lengths:
C1: C2 1.33, H16 1.08, H17 1.08
C2: C1 1.33, C3 1.50, H18 1.09
C3: C2 1.50, C4 1.52, O8 1.41, H19 1.10
C4: C3 1.52, C5 1.51, H20 1.08, H21 1.10
C5: C4 1.51, O6 1.21, O7 1.34
O6: C5 1.21
O7: C5 1.34, H22 0.96
O8: C3 1.41, C9 1.42
C9: O8 1.42, C10 1.49, H23 1.10, H24 1.10
C10: C9 1.49, C11 1.33, H25 1.08
C11: C10 1.33, C12 1.50, H26 1.09
C12: C11 1.50, C13 1.55, C15 1.55, H27 1.08
C13: C12 1.55, C14 1.55, H28 1.09, H29 1.09
C14: C13 1.55, C15 1.55, H30 1.09, H31 1.08
C15: C12 1.55, C14 1.55, H32 1.08, H33 1.09

Double bonds: C1=C2, C5=O6, C10=C11

SMILES: C=C[C@@H](CC(=O)O)OC/C=C\C1CCC1


| atom | x (Å) | y (Å) | z (Å) |
| --- | --- | --- | --- |
| C1 | -1.49 | -0.88 | -0.48 |
| C2 | -1.75 | -0.01 | 0.50 |
| C3 | -0.73 | 0.77 | 1.21 |
| C4 | -0.97 | 1.18 | 2.64 |
| C5 | -1.03 | 2.22 | 1.55 |
| C6 | 0.01 | 3.24 | 1.43 |
| C7 | 0.01 | 4.51 | 0.96 |
| C8 | 1.35 | 4.99 | 1.09 |
| C9 | 2.07 | 3.98 | 1.62 |
| O10 | 1.27 | 2.89 | 1.84 |
| O11 | -0.22 | -1.06 | -0.95 |
| C12 | 0.10 | -2.29 | -1.47 |
| C13 | -0.55 | -3.46 | -1.09 |
| C14 | -0.14 | -4.67 | -1.65 |
| C15 | 0.91 | -4.71 | -2.57 |
| C16 | 1.55 | -3.53 | -2.92 |
| C17 | 1.15 | -2.32 | -2.38 |
| H18 | -2.26 | -1.45 | -0.99 |
| H19 | -2.78 | 0.13 | 0.77 |
| H20 | 0.30 | 0.57 | 0.94 |
| H21 | -0.11 | 1.21 | 3.29 |
| H22 | -1.90 | 0.88 | 3.09 |
| H23 | -2.01 | 2.58 | 1.27 |
| H24 | -0.85 | 5.04 | 0.58 |
| H25 | 1.73 | 5.96 | 0.82 |
| H26 | 3.10 | 3.86 | 1.90 |
| H27 | -1.34 | -3.44 | -0.36 |
| H28 | -0.64 | -5.58 | -1.36 |
| H29 | 1.22 | -5.65 | -3.00 |
| H30 | 2.37 | -3.55 | -3.63 |
| H31 | 1.63 | -1.39 | -2.65 |

Bonds of each atom but hydrogen, with their lengths:
C1: C2 1.34, O11 1.37, H18 1.09
C2: C1 1.34, C3 1.47, H19 1.07
C3: C2 1.47, C4 1.51, C5 1.52, H20 1.08
C4: C3 1.51, C5 1.51, H21 1.08, H22 1.08
C5: C3 1.52, C4 1.51, C6 1.46, H23 1.08
C6: C5 1.46, C7 1.35, O10 1.37
C7: C6 1.35, C8 1.43, H24 1.08
C8: C7 1.43, C9 1.35, H25 1.08
C9: C8 1.35, O10 1.37, H26 1.07
O10: C6 1.37, C9 1.37
O11: C1 1.37, C12 1.37
C12: O11 1.37, C13 1.39, C17 1.39
C13: C12 1.39, C14 1.39, H27 1.08
C14: C13 1.39, C15 1.40, H28 1.08
C15: C14 1.40, C16 1.39, H29 1.08
C16: C15 1.39, C17 1.38, H30 1.08
C17: C12 1.39, C16 1.38, H31 1.08

Double bond: C1=C2
Aromatic bonds: C6:C7, C6:O10, C7:C8, C8:C9, C9:O10, C12:C13, C12:C17, C13:C14, C14:C15, C15:C16, C16:C17

SMILES: C(=C/[C@@H]1C[C@H]1c1ccco1)/Oc1ccccc1


| atom | x (Å) | y (Å) | z (Å) |
| --- | --- | --- | --- |
| C1 | -2.44 | 2.03 | 0.93 |
| C2 | -1.51 | 0.90 | 1.27 |
| O3 | -1.06 | 0.74 | 2.38 |
| C4 | -1.17 | -0.04 | 0.13 |
| C5 | 0.11 | -0.85 | 0.33 |
| C6 | 0.24 | -1.85 | -0.81 |
| N7 | 1.48 | -2.61 | -0.72 |
| C8 | 1.37 | -0.01 | 0.54 |
| C9 | 1.89 | 0.74 | -0.70 |
| C10 | 1.02 | 1.84 | -1.13 |
| N11 | 0.31 | 2.70 | -1.44 |
| H12 | -3.32 | 1.66 | 0.42 |
| H13 | -2.72 | 2.57 | 1.83 |
| H14 | -1.93 | 2.71 | 0.24 |
| H15 | -1.14 | 0.53 | -0.80 |
| H16 | -2.02 | -0.72 | 0.03 |
| H17 | -0.02 | -1.42 | 1.26 |
| H18 | 0.26 | -1.31 | -1.76 |
| H19 | -0.66 | -2.47 | -0.83 |
| H20 | 1.56 | -3.25 | -1.49 |
| H21 | 1.48 | -3.18 | 0.12 |
| H22 | 2.17 | -0.67 | 0.85 |
| H23 | 1.20 | 0.70 | 1.35 |
| H24 | 2.86 | 1.18 | -0.47 |
| H25 | 2.04 | 0.06 | -1.53 |

Bonds of each atom but hydrogen, with their lengths:
C1: C2 1.50, H12 1.08, H13 1.09, H14 1.09
C2: C1 1.50, O3 1.21, C4 1.52
O3: C2 1.21
C4: C2 1.52, C5 1.53, H15 1.09, H16 1.09
C5: C4 1.53, C6 1.52, C8 1.53, H17 1.10
C6: C5 1.52, N7 1.46, H18 1.09, H19 1.09
N7: C6 1.46, H20 1.00, H21 1.02
C8: C5 1.53, C9 1.54, H22 1.08, H23 1.09
C9: C8 1.54, C10 1.47, H24 1.09, H25 1.08
C10: C9 1.47, N11 1.16
N11: C10 1.16

Double bond: C2=O3
Triple bond: C10#N11

SMILES: CC(=O)C[C@@H](CN)CCC#N


| atom | x (Å) | y (Å) | z (Å) |
| --- | --- | --- | --- |
| N1 | 1.01 | -1.05 | 1.42 |
| C2 | 0.71 | -0.81 | 0.08 |
| C3 | 0.07 | 0.24 | -0.39 |
| C4 | -0.46 | 1.32 | -0.90 |
| O5 | -1.78 | 1.49 | -1.21 |
| H6 | 1.00 | -2.02 | 1.68 |
| H7 | 0.48 | -0.49 | 2.07 |
| H8 | 1.10 | -1.56 | -0.60 |
| H9 | 0.11 | 2.21 | -1.14 |
| H10 | -2.24 | 0.67 | -1.01 |

Bonds of each atom but hydrogen, with their lengths:
N1: C2 1.39, H6 1.00, H7 1.01
C2: N1 1.39, C3 1.32, H8 1.08
C3: C2 1.32, C4 1.31
C4: C3 1.31, O5 1.37, H9 1.08
O5: C4 1.37, H10 0.96

Double bonds: C2=C3, C3=C4

SMILES: NC=C=CO


| atom | x (Å) | y (Å) | z (Å) |
| --- | --- | --- | --- |
| N1 | -0.58 | -2.94 | -0.07 |
| C2 | 0.05 | -2.18 | 1.01 |
| C3 | -0.75 | -0.92 | 1.31 |
| C4 | -0.89 | 0.03 | 0.12 |
| C5 | -1.82 | 1.19 | 0.48 |
| N6 | -2.08 | 2.16 | -0.58 |
| C7 | 0.46 | 0.52 | -0.34 |
| C8 | 1.00 | 0.12 | -1.56 |
| C9 | 2.25 | 0.58 | -1.94 |
| N10 | 3.00 | 1.40 | -1.20 |
| C11 | 2.48 | 1.79 | -0.03 |
| C12 | 1.24 | 1.38 | 0.44 |
| H13 | -1.45 | -3.34 | 0.25 |
| H14 | 0.01 | -3.71 | -0.34 |
| H15 | 1.05 | -1.89 | 0.67 |
| H16 | 0.18 | -2.75 | 1.93 |
| H17 | -0.28 | -0.40 | 2.15 |
| H18 | -1.75 | -1.21 | 1.65 |
| H19 | -1.34 | -0.53 | -0.70 |
| H20 | -1.42 | 1.74 | 1.34 |
| H21 | -2.78 | 0.78 | 0.80 |
| H22 | -2.47 | 1.69 | -1.39 |
| H23 | -1.21 | 2.58 | -0.89 |
| H24 | 0.45 | -0.55 | -2.20 |
| H25 | 2.68 | 0.27 | -2.88 |
| H26 | 3.09 | 2.46 | 0.57 |
| H27 | 0.89 | 1.73 | 1.40 |

Bonds of each atom but hydrogen, with their lengths:
N1: C2 1.46, H13 1.01, H14 1.01
C2: N1 1.46, C3 1.52, H15 1.10, H16 1.09
C3: C2 1.52, C4 1.53, H17 1.09, H18 1.10
C4: C3 1.53, C5 1.53, C7 1.51, H19 1.09
C5: C4 1.53, N6 1.46, H20 1.10, H21 1.09
N6: C5 1.46, H22 1.01, H23 1.01
C7: C4 1.51, C8 1.39, C12 1.40
C8: C7 1.39, C9 1.39, H24 1.08
C9: C8 1.39, N10 1.34, H25 1.08
N10: C9 1.34, C11 1.34
C11: N10 1.34, C12 1.39, H26 1.09
C12: C7 1.40, C11 1.39, H27 1.08

Aromatic bonds: C7:C8, C7:C12, C8:C9, C9:N10, N10:C11, C11:C12

SMILES: NCC[C@@H](CN)c1ccncc1


| atom | x (Å) | y (Å) | z (Å) |
| --- | --- | --- | --- |
| Cl1 | 2.12 | 2.76 | 0.18 |
| C2 | 1.19 | 1.23 | -0.05 |
| C3 | 0.97 | 0.61 | 1.33 |
| C4 | 0.30 | -0.72 | 1.25 |
| C5 | -1.00 | -1.03 | 1.51 |
| C6 | -1.32 | -2.40 | 1.26 |
| C7 | -0.24 | -3.10 | 0.81 |
| S8 | 1.16 | -2.11 | 0.70 |
| C9 | -0.08 | 1.52 | -0.79 |
| C10 | -0.64 | 0.44 | -1.68 |
| C11 | -0.03 | 1.68 | -2.28 |
| H12 | 1.83 | 0.59 | -0.65 |
| H13 | 0.34 | 1.29 | 1.92 |
| H14 | 1.93 | 0.54 | 1.84 |
| H15 | -1.72 | -0.30 | 1.86 |
| H16 | -2.29 | -2.83 | 1.40 |
| H17 | -0.18 | -4.15 | 0.55 |
| H18 | -0.78 | 2.14 | -0.25 |
| H19 | -1.72 | 0.33 | -1.70 |
| H20 | -0.09 | -0.48 | -1.75 |
| H21 | 0.93 | 1.58 | -2.75 |
| H22 | -0.69 | 2.41 | -2.72 |

Bonds of each atom but hydrogen, with their lengths:
Cl1: C2 1.81
C2: Cl1 1.81, C3 1.53, C9 1.50, H12 1.09
C3: C2 1.53, C4 1.49, H13 1.10, H14 1.09
C4: C3 1.49, C5 1.36, S8 1.72
C5: C4 1.36, C6 1.43, H15 1.08
C6: C5 1.43, C7 1.36, H16 1.07
C7: C6 1.36, S8 1.72, H17 1.08
S8: C4 1.72, C7 1.72
C9: C2 1.50, C10 1.51, C11 1.50, H18 1.08
C10: C9 1.51, C11 1.51, H19 1.09, H20 1.07
C11: C9 1.50, C10 1.51, H21 1.07, H22 1.08

Aromatic bonds: C4:C5, C4:S8, C5:C6, C6:C7, C7:S8

SMILES: Cl[C@@H](Cc1cccs1)C1CC1